# Acidities, calculated (isolated molecules, 298.15 K, ±0.5 kcal/mol)

## COC1CC1B(O)O

ion formed: atom | deprotonation enthalpy (kcal/mol)
COC1CC1B([O-])O: O | 357.6

## COC1CC1C(N)=O

COC1CC1C([NH-])=O: N | 357.9
COC1C[C-]1C(N)=O: C | 378.6